Computed enthalpies of isomers (isolated molecules, 298.15 K):

**C12H22FN3O2 (±0.3 kcal/mol)**

| isomer | relative enthalpy (kcal/mol) |
| --- | --- |
| CC(=O)NCN(C)[C@@]1(F)CCCC[C@@H](C(N)=O)C1 | 3.3 |
| CC(=O)NCN(C)[C@@]1(F)CCCC[C@H](C(N)=O)C1 | 0.0 |

**C8H14F3N (±0.2 kcal/mol)**

| isomer | relative enthalpy (kcal/mol) |
| --- | --- |
| CC(C)[C@@H]1C[C@H](C(F)(F)F)CN1 | 0.6 |
| CC(C)[C@@H]1C[C@@H](C(F)(F)F)CN1 | 0.0 |

**C9H9ClS (±0.5 kcal/mol)**

| isomer | relative enthalpy (kcal/mol) |
| --- | --- |
| ClCC1=C[C@@H](c2cccs2)C1 | 28.7 |
| Cl/C=C(\c1cccs1)C1CC1 | 27.4 |
| Cl[C@@H]1CCC=C1c1cccs1 | 0.0 |